**Computed isomers (isolated molecules, 298.15 K)**

**C12H13FS (±0.2 kcal/mol)**

isomer: ΔH relative to the lowest isomer listed (kcal/mol)
CS[C@@H]1C[C@H]1/C=C\c1ccc(F)cc1: 1.6
CS[C@@H]1C[C@@H]1/C=C/c1ccc(F)cc1: 0.0
CS[C@@H]1C[C@@H]1/C=C\c1ccc(F)cc1: 1.8
CS[C@@H]1C[C@H]1/C=C/c1ccc(F)cc1: 1.2

**C12H11NO2 (±0.7 kcal/mol)**

CC#C[C@@H]1NC(=O)[C@H]1Oc1ccccc1: 36.7
COc1ccc(-n2ccc(=O)cc2)cc1: 0.0
N#C[C@@H]1CC[C@@H](Oc2ccccc2)C1=O: 0.7

**C10H8F3NO (±0.7 kcal/mol)**

FC(F)(F)OC1=C[C@@H](c2ccncc2)C1: 39.4
OCc1c[nH]c2cc(C(F)(F)F)ccc12: 0.0

**C14H13NO2 (±0.3 kcal/mol)**

Cc1c(C(=O)C/C=N/O)ccc2ccccc12: 0.6
Cc1c(C(=O)C/C=N\O)ccc2ccccc12: 0.0

**C4H5NO (±0.16 kcal/mol)**

N#CC/C=C\O: 0.0
N#CC/C=C/O: 0.5

**C10H16O2 (±0.2 kcal/mol)**

C=C(CO/C=C\C=O)C(C)(C)C: 2.5
C=C(CO/C=C/C=O)C(C)(C)C: 0.0

**C3H8BNO2 (±0.17 kcal/mol)**

C/N=C(/C)B(O)O: 7.2
C/N=C(\C)B(O)O: 0.0

**C12H16F2 (±0.6 kcal/mol)**

CC(C)(C)c1cccc(CC(F)F)c1: 0.0
CC(C)(C)Cc1cccc(C(F)F)c1: 0.9
CC(C)(C)[C@@H](c1ccccc1)C(F)F: 4.1